Computed bond dissociation enthalpies of COC(C)(CO)OC (isolated molecules, 298.15 K, ±1.9 kJ/mol)

bond: radicals formed; bond dissociation enthalpy (kJ/mol)
C-O: [CH3] + COC(C)([O])CO; 345
C-O: C[O] + CO[C](C)CO; 376
C-C: CO[C](CO)OC + [CH3]; 371
C-C: CO[C](C)OC + [CH2]O; 357
C-O: [CH2]C(C)(OC)OC + [OH]; 402
C-H: [CH2]OC(C)(CO)OC + [H]; 405
C-H: [CH2]C(CO)(OC)OC + [H]; 433
C-H: COC(C)([CH]O)OC + [H]; 394
O-H: COC(C)(C[O])OC + [H]; 446